Calculated positions (Å), relaxed molecules. Atoms in the order of the SMILES, hydrogens last

# CP(C)/C=C/[C@H]1C[C@H]1c1ccncc1

C1: at (-3.729, 1.435, 1.775)
P2: at (-2.781, 0.739, 0.359)
C3: at (-2.993, 2.139, -0.817)
C4: at (-1.100, 1.098, 0.927)
C5: at (-0.136, 0.171, 0.900)
C6: at (1.252, 0.399, 1.330)
C7: at (2.039, -0.746, 1.921)
C8: at (2.393, -0.252, 0.556)
C9: at (2.105, -1.044, -0.668)
C10: at (1.928, -0.397, -1.892)
C11: at (1.656, -1.147, -3.026)
N12: at (1.549, -2.479, -3.029)
C13: at (1.723, -3.093, -1.859)
C14: at (1.999, -2.430, -0.667)
H15: at (-3.402, 2.445, 2.027)
H16: at (-4.788, 1.461, 1.519)
H17: at (-3.605, 0.793, 2.645)
H18: at (-2.364, 1.976, -1.690)
H19: at (-4.030, 2.179, -1.147)
H20: at (-2.731, 3.095, -0.360)
H21: at (-0.867, 2.098, 1.293)
H22: at (-0.375, -0.821, 0.526)
H23: at (1.459, 1.385, 1.722)
H24: at (1.522, -1.692, 1.994)
H25: at (2.714, -0.531, 2.735)
H26: at (3.280, 0.363, 0.487)
H27: at (1.990, 0.681, -1.956)
H28: at (1.512, -0.658, -3.981)
H29: at (1.639, -4.172, -1.871)
H30: at (2.138, -2.995, 0.244)

Bonds of each atom but hydrogen, with their lengths:
C1: P2 1.841, H15 1.091, H16 1.090, H17 1.088
P2: C1 1.841, C3 1.841, C4 1.810
C3: P2 1.841, H18 1.088, H19 1.089, H20 1.092
C4: P2 1.810, C5 1.338, H21 1.090
C5: C4 1.338, C6 1.471, H22 1.087
C6: C5 1.471, C7 1.510, C8 1.525, H23 1.081
C7: C6 1.510, C8 1.494, H24 1.081, H25 1.079
C8: C6 1.525, C7 1.494, C9 1.486, H26 1.082
C9: C8 1.486, C10 1.396, C14 1.390
C10: C9 1.396, C11 1.387, H27 1.082
C11: C10 1.387, N12 1.336, H28 1.083
N12: C11 1.336, C13 1.333
C13: N12 1.333, C14 1.392, H29 1.082
C14: C9 1.390, C13 1.392, H30 1.081

Double bond: C4=C5
Aromatic bonds: C9:C10, C9:C14, C10:C11, C11:N12, N12:C13, C13:C14

Angles: C1–P2–C3 98°, C1–P2–C4 99°, C3–P2–C4 99°, P2–C4–C5 122°, C4–C5–C6 125°, C5–C6–C7 119°, C5–C6–C8 119°, C7–C6–C8 59°, C6–C7–C8 61°, C6–C8–C7 60°, C6–C8–C9 120°, C7–C8–C9 122°, C8–C9–C10 120°, C8–C9–C14 123°, C10–C9–C14 117°, C9–C10–C11 119°, C10–C11–N12 124°, C11–N12–C13 117°, N12–C13–C14 124°, C9–C14–C13 119°

# C=C[C@H]1CC[C@H]1[SiH3]

C1: at (-1.414, 1.961, 0.713)
C2: at (-0.188, 1.483, 0.925)
C3: at (0.173, 0.039, 0.984)
C4: at (-0.867, -1.050, 0.660)
C5: at (0.255, -1.873, -0.007)
C6: at (1.089, -0.565, -0.134)
Si7: at (0.942, 0.227, -1.824)
H8: at (-2.263, 1.304, 0.578)
H9: at (-1.602, 3.025, 0.676)
H10: at (0.632, 2.184, 1.058)
H11: at (0.638, -0.177, 1.950)
H12: at (-1.582, -0.700, -0.083)
H13: at (-1.404, -1.498, 1.493)
H14: at (0.716, -2.568, 0.694)
H15: at (0.006, -2.411, -0.920)
H16: at (2.145, -0.651, 0.126)
H17: at (1.689, -0.603, -2.793)
H18: at (1.501, 1.593, -1.840)
H19: at (-0.471, 0.282, -2.255)

Bonds of each atom but hydrogen, with their lengths:
C1: C2 1.333, H8 1.082, H9 1.081
C2: C1 1.333, C3 1.490, H10 1.087
C3: C2 1.490, C4 1.540, C6 1.566, H11 1.094
C4: C3 1.540, C5 1.543, H12 1.089, H13 1.088
C5: C4 1.543, C6 1.556, H14 1.089, H15 1.089
C6: C3 1.566, C5 1.556, Si7 1.872, H16 1.091
Si7: C6 1.872, H17 1.478, H18 1.476, H19 1.478

Double bond: C1=C2

Angles: C1–C2–C3 125°, C2–C3–C4 121°, C2–C3–C6 119°, C4–C3–C6 88°, C3–C4–C5 89°, C4–C5–C6 89°, C3–C6–C5 87°, C3–C6–Si7 116°, C5–C6–Si7 113°

# CC(=O)CC[C@H](C(N)=O)C(=O)O

C1: at (0.361, 3.283, 0.591)
C2: at (0.568, 1.863, 0.146)
O3: at (1.568, 1.239, 0.453)
C4: at (-0.527, 1.250, -0.697)
C5: at (-0.255, -0.201, -1.042)
C6: at (-0.347, -1.116, 0.207)
C7: at (0.701, -2.212, 0.136)
N8: at (1.954, -1.776, 0.332)
O9: at (0.433, -3.391, -0.091)
C10: at (-1.795, -1.565, 0.370)
O11: at (-2.643, -0.754, 0.646)
O12: at (-2.076, -2.841, 0.148)
H13: at (1.213, 3.621, 1.172)
H14: at (-0.548, 3.346, 1.190)
H15: at (0.220, 3.927, -0.276)
H16: at (-0.620, 1.857, -1.602)
H17: at (-1.476, 1.347, -0.165)
H18: at (0.740, -0.286, -1.478)
H19: at (-0.968, -0.545, -1.791)
H20: at (-0.120, -0.515, 1.086)
H21: at (2.710, -2.431, 0.242)
H22: at (2.133, -0.789, 0.441)
H23: at (-1.224, -3.312, -0.017)

Bonds of each atom but hydrogen, with their lengths:
C1: C2 1.502, H13 1.085, H14 1.090, H15 1.089
C2: C1 1.502, O3 1.218, C4 1.512
O3: C2 1.218
C4: C2 1.512, C5 1.516, H16 1.094, H17 1.092
C5: C4 1.516, C6 1.551, H18 1.090, H19 1.090
C6: C5 1.551, C7 1.518, C10 1.525, H20 1.089
C7: C6 1.518, N8 1.341, O9 1.230
N8: C7 1.341, H21 1.004, H22 1.009
O9: C7 1.230
C10: C6 1.525, O11 1.205, O12 1.325
O11: C10 1.205
O12: C10 1.325, H23 0.987

Double bonds: C2=O3, C7=O9, C10=O11

Angles: C1–C2–O3 122°, C1–C2–C4 117°, O3–C2–C4 122°, C2–C4–C5 113°, C4–C5–C6 112°, C5–C6–C7 110°, C5–C6–C10 108°, C7–C6–C10 117°, C6–C7–N8 114°, C6–C7–O9 123°, N8–C7–O9 123°, C6–C10–O11 120°, C6–C10–O12 118°, O11–C10–O12 122°

# C[S@](=O)CNC(=O)[C@@H](N)[Si](C)(C)C

C1: at (3.742, 0.313, -1.548)
S2: at (2.828, 0.641, -3.052)
O3: at (2.459, 2.081, -3.017)
C4: at (1.303, -0.257, -2.592)
N5: at (0.669, 0.314, -1.452)
C6: at (0.741, -0.269, -0.228)
O7: at (1.281, -1.350, -0.034)
C8: at (0.046, 0.489, 0.878)
N9: at (-0.217, 1.880, 0.500)
Si10: at (-1.577, -0.445, 1.268)
C11: at (-1.154, -2.017, 2.166)
C12: at (-2.466, -0.795, -0.332)
C13: at (-2.613, 0.676, 2.349)
H14: at (4.692, 0.831, -1.650)
H15: at (3.896, -0.758, -1.436)
H16: at (3.184, 0.712, -0.705)
H17: at (0.667, -0.179, -3.473)
H18: at (1.554, -1.297, -2.392)
H19: at (0.275, 1.241, -1.496)
H20: at (0.689, 0.379, 1.759)
H21: at (-0.931, 2.290, 1.085)
H22: at (0.612, 2.452, 0.597)
H23: at (-2.049, -2.616, 2.340)
H24: at (-0.696, -1.807, 3.134)
H25: at (-0.446, -2.603, 1.581)
H26: at (-2.622, 0.121, -0.903)
H27: at (-1.894, -1.485, -0.954)
H28: at (-3.441, -1.245, -0.140)
H29: at (-3.503, 0.142, 2.687)
H30: at (-2.066, 0.995, 3.238)
H31: at (-2.956, 1.565, 1.818)

Bonds of each atom but hydrogen, with their lengths:
C1: S2 1.790, H14 1.087, H15 1.088, H16 1.087
S2: C1 1.790, O3 1.487, C4 1.829
O3: S2 1.487
C4: S2 1.829, N5 1.424, H17 1.089, H18 1.088
N5: C4 1.424, C6 1.358, H19 1.008
C6: N5 1.358, O7 1.224, C8 1.510
O7: C6 1.224
C8: C6 1.510, N9 1.465, Si10 1.913, H20 1.096
N9: C8 1.465, H21 1.010, H22 1.012
Si10: C8 1.913, C11 1.859, C12 1.864, C13 1.870
C11: Si10 1.859, H23 1.091, H24 1.091, H25 1.089
C12: Si10 1.864, H26 1.091, H27 1.091, H28 1.091
C13: Si10 1.870, H29 1.092, H30 1.091, H31 1.091

Double bonds: S2=O3, C6=O7

Angles: C1–S2–O3 107°, C1–S2–C4 97°, O3–S2–C4 105°, S2–C4–N5 112°, C4–N5–C6 122°, N5–C6–O7 123°, N5–C6–C8 115°, O7–C6–C8 122°, C6–C8–N9 112°, C6–C8–Si10 107°, N9–C8–Si10 111°, C8–Si10–C11 109°, C8–Si10–C12 109°, C8–Si10–C13 107°, C11–Si10–C12 111°, C11–Si10–C13 111°, C12–Si10–C13 110°

# C#CC\C=C/C=C/C=C\[S@](C)=O

C1: at (3.148, -1.938, -4.319)
C2: at (2.202, -1.270, -3.990)
C3: at (1.036, -0.484, -3.583)
C4: at (0.045, -1.316, -2.817)
C5: at (-0.453, -1.037, -1.601)
C6: at (-0.131, 0.111, -0.780)
C7: at (-0.696, 0.322, 0.426)
C8: at (-0.346, 1.483, 1.217)
C9: at (-0.791, 1.828, 2.438)
S10: at (-2.022, 1.006, 3.410)
C11: at (-0.936, 0.659, 4.805)
O12: at (-2.371, -0.303, 2.815)
H13: at (3.985, -2.523, -4.610)
H14: at (0.556, -0.088, -4.482)
H15: at (1.367, 0.374, -3.002)
H16: at (-0.282, -2.220, -3.314)
H17: at (-1.171, -1.729, -1.178)
H18: at (0.598, 0.825, -1.145)
H19: at (-1.420, -0.372, 0.828)
H20: at (0.370, 2.162, 0.763)
H21: at (-0.460, 2.750, 2.903)
H22: at (-1.545, 0.151, 5.550)
H23: at (-0.551, 1.593, 5.209)
H24: at (-0.132, 0.015, 4.459)

Bonds of each atom but hydrogen, with their lengths:
C1: C2 1.204, H13 1.062
C2: C1 1.204, C3 1.464
C3: C2 1.464, C4 1.504, H14 1.093, H15 1.088
C4: C3 1.504, C5 1.343, H16 1.082
C5: C4 1.343, C6 1.448, H17 1.083
C6: C5 1.448, C7 1.348, H18 1.084
C7: C6 1.348, C8 1.448, H19 1.080
C8: C7 1.448, C9 1.345, H20 1.086
C9: C8 1.345, S10 1.771, H21 1.084
S10: C9 1.771, C11 1.802, O12 1.480
C11: S10 1.802, H22 1.088, H23 1.088, H24 1.087
O12: S10 1.480

Double bonds: C4=C5, C6=C7, C8=C9, S10=O12
Triple bond: C1#C2

Angles: C1–C2–C3 179°, C2–C3–C4 112°, C3–C4–C5 126°, C4–C5–C6 127°, C5–C6–C7 123°, C6–C7–C8 121°, C7–C8–C9 128°, C8–C9–S10 128°, C9–S10–C11 95°, C9–S10–O12 111°, C11–S10–O12 106°

# COC(=O)[C@H]1CCC(=O)N1

C1: at (-1.347, -0.250, -2.867)
O2: at (-1.223, 0.360, -1.574)
C3: at (-0.012, 0.236, -1.016)
O4: at (0.917, -0.329, -1.530)
C5: at (0.008, 0.885, 0.358)
C6: at (-0.660, -0.032, 1.407)
C7: at (0.498, -0.881, 1.926)
C8: at (1.730, -0.025, 1.679)
O9: at (2.849, -0.213, 2.096)
N10: at (1.341, 1.021, 0.879)
H11: at (-0.646, 0.201, -3.562)
H12: at (-1.146, -1.316, -2.799)
H13: at (-2.369, -0.069, -3.177)
H14: at (-0.505, 1.843, 0.287)
H15: at (-1.059, 0.592, 2.203)
H16: at (-1.478, -0.605, 0.980)
H17: at (0.627, -1.797, 1.348)
H18: at (0.420, -1.149, 2.974)
H19: at (2.054, 1.531, 0.386)

Bonds of each atom but hydrogen, with their lengths:
C1: O2 1.435, H11 1.085, H12 1.087, H13 1.083
O2: C1 1.435, C3 1.339
C3: O2 1.339, O4 1.203, C5 1.520
O4: C3 1.203
C5: C3 1.520, C6 1.545, N10 1.438, H14 1.089
C6: C5 1.545, C7 1.527, H15 1.087, H16 1.086
C7: C6 1.527, C8 1.520, H17 1.091, H18 1.085
C8: C7 1.520, O9 1.209, N10 1.373
O9: C8 1.209
N10: C5 1.438, C8 1.373, H19 1.006

Double bonds: C3=O4, C8=O9

Angles: C1–O2–C3 114°, O2–C3–O4 124°, O2–C3–C5 110°, O4–C3–C5 125°, C3–C5–C6 111°, C3–C5–N10 112°, C6–C5–N10 102°, C5–C6–C7 103°, C6–C7–C8 104°, C7–C8–O9 127°, C7–C8–N10 107°, O9–C8–N10 126°, C5–N10–C8 114°

# Cc1ccc([C@H]2NC(=O)[C@H]2c2ccco2)cc1

C1: at (-3.200, 0.657, -2.538)
C2: at (-2.353, 0.187, -1.391)
C3: at (-2.640, 0.558, -0.080)
C4: at (-1.837, 0.136, 0.974)
C5: at (-0.725, -0.667, 0.743)
C6: at (0.167, -1.040, 1.886)
N7: at (0.883, -2.311, 1.771)
C8: at (2.142, -1.794, 1.852)
O9: at (3.236, -2.290, 1.835)
C10: at (1.589, -0.358, 1.962)
C11: at (1.977, 0.532, 0.852)
C12: at (2.825, 0.386, -0.197)
C13: at (2.729, 1.596, -0.956)
C14: at (1.834, 2.377, -0.308)
O15: at (1.365, 1.748, 0.805)
C16: at (-0.438, -1.052, -0.566)
C17: at (-1.243, -0.630, -1.615)
H18: at (-4.125, 1.110, -2.184)
H19: at (-2.668, 1.401, -3.131)
H20: at (-3.456, -0.168, -3.201)
H21: at (-3.502, 1.181, 0.122)
H22: at (-2.077, 0.438, 1.986)
H23: at (-0.372, -0.943, 2.829)
H24: at (0.559, -3.264, 1.740)
H25: at (1.778, 0.094, 2.935)
H26: at (3.445, -0.474, -0.386)
H27: at (3.258, 1.848, -1.859)
H28: at (1.441, 3.360, -0.490)
H29: at (0.419, -1.682, -0.764)
H30: at (-1.006, -0.937, -2.626)

Bonds of each atom but hydrogen, with their lengths:
C1: C2 1.501, H18 1.089, H19 1.090, H20 1.089
C2: C1 1.501, C3 1.392, C17 1.396
C3: C2 1.392, C4 1.391, H21 1.083
C4: C3 1.391, C5 1.391, H22 1.083
C5: C4 1.391, C6 1.497, C16 1.394
C6: C5 1.497, N7 1.463, C10 1.579, H23 1.090
N7: C6 1.463, C8 1.363, H24 1.007
C8: N7 1.363, O9 1.201, C10 1.543
O9: C8 1.201
C10: C6 1.579, C8 1.543, C11 1.475, H25 1.089
C11: C10 1.475, C12 1.357, O15 1.362
C12: C11 1.357, C13 1.432, H26 1.077
C13: C12 1.432, C14 1.353, H27 1.076
C14: C13 1.353, O15 1.362, H28 1.074
O15: C11 1.362, C14 1.362
C16: C5 1.394, C17 1.388, H29 1.082
C17: C2 1.396, C16 1.388, H30 1.083

Double bond: C8=O9
Aromatic bonds: C2:C3, C2:C17, C3:C4, C4:C5, C5:C16, C11:C12, C11:O15, C12:C13, C13:C14, C14:O15, C16:C17

Angles: C1–C2–C3 121°, C1–C2–C17 121°, C3–C2–C17 118°, C2–C3–C4 121°, C3–C4–C5 121°, C4–C5–C6 120°, C4–C5–C16 119°, C6–C5–C16 122°, C5–C6–N7 117°, C5–C6–C10 118°, N7–C6–C10 86°, C6–N7–C8 97°, N7–C8–O9 133°, N7–C8–C10 92°, O9–C8–C10 135°, C6–C10–C8 85°, C6–C10–C11 117°, C8–C10–C11 114°, C10–C11–C12 133°, C10–C11–O15 117°, C12–C11–O15 110°, C11–C12–C13 106°, C12–C13–C14 106°, C13–C14–O15 111°, C11–O15–C14 107°, C5–C16–C17 120°, C2–C17–C16 121°

# CC#C/C=C/C=C/S

C1: at (-1.747, -2.913, -2.383)
C2: at (-0.980, -2.094, -1.451)
C3: at (-0.351, -1.402, -0.683)
C4: at (0.400, -0.613, 0.229)
C5: at (0.226, 0.715, 0.385)
C6: at (0.990, 1.509, 1.317)
C7: at (0.798, 2.831, 1.462)
S8: at (1.641, 3.912, 2.540)
H9: at (-1.097, -3.355, -3.135)
H10: at (-2.499, -2.313, -2.893)
H11: at (-2.257, -3.719, -1.858)
H12: at (1.147, -1.124, 0.825)
H13: at (-0.522, 1.222, -0.213)
H14: at (1.741, 1.003, 1.912)
H15: at (0.049, 3.342, 0.870)
H16: at (2.457, 2.999, 3.076)

Bonds of each atom but hydrogen, with their lengths:
C1: C2 1.459, H9 1.088, H10 1.089, H11 1.089
C2: C1 1.459, C3 1.210
C3: C2 1.210, C4 1.421
C4: C3 1.421, C5 1.348, H12 1.084
C5: C4 1.348, C6 1.443, H13 1.084
C6: C5 1.443, C7 1.344, H14 1.084
C7: C6 1.344, S8 1.744, H15 1.083
S8: C7 1.744, H16 1.337

Double bonds: C4=C5, C6=C7
Triple bond: C2#C3

Angles: C1–C2–C3 179°, C2–C3–C4 179°, C3–C4–C5 124°, C4–C5–C6 123°, C5–C6–C7 122°, C6–C7–S8 127°